## Conformers of CC(=O)OC[C@@H](N)N=O (calculated, isolated molecules, atoms numbered as in the SMILES, hydrogens last, from a machine-learned potential, ±0.4 kJ/mol)

conformer,shape,relative energy (kJ/mol)
1,C1-C2-O4-C5 179°; C2-O4-C5-C6 -81°; O4-C5-C6-N7 -175°; C5-C6-N7-H16 -175°; C5-C6-N8-O9 117°,0.0
2,C1-C2-O4-C5 -180°; C2-O4-C5-C6 175°; O4-C5-C6-N7 179°; C5-C6-N7-H16 62°; C5-C6-N8-O9 129°,0.2
3,C1-C2-O4-C5 -179°; C2-O4-C5-C6 75°; O4-C5-C6-N7 57°; C5-C6-N7-H16 63°; C5-C6-N8-O9 -125°,1.0
4,C1-C2-O4-C5 179°; C2-O4-C5-C6 -75°; O4-C5-C6-N7 -175°; C5-C6-N7-H16 76°; C5-C6-N8-O9 -117°,1.1
5,C1-C2-O4-C5 179°; C2-O4-C5-C6 -179°; O4-C5-C6-N7 -53°; C5-C6-N7-H16 179°; C5-C6-N8-O9 120°,2.1